**Conformers, calculated (gas phase, atoms numbered as in the SMILES, hydrogens last, ±0.1 kcal/mol)**

**O=C(Nc1cccnc1)Nc1ccc2nsnc2c1**

conformer	shape	relative energy (kcal/mol)
1	O1-C2-N3-C4 0°; C2-N3-C4-C5 -3°; O1-C2-N10-C11 -1°; C2-N10-C11-C12 179°	0.00
2	O1-C2-N3-C4 1°; C2-N3-C4-C5 -14°; O1-C2-N10-C11 175°; C2-N10-C11-C12 143°	0.04
3	O1-C2-N3-C4 -2°; C2-N3-C4-C5 -6°; O1-C2-N10-C11 3°; C2-N10-C11-C12 -36°	0.22
4	O1-C2-N3-C4 -178°; C2-N3-C4-C5 55°; O1-C2-N10-C11 3°; C2-N10-C11-C12 -172°	0.58
5	O1-C2-N3-C4 2°; C2-N3-C4-C5 160°; O1-C2-N10-C11 2°; C2-N10-C11-C12 172°	1.52

**C#CCOC(=O)c1cccc(C(=O)OC)c1**

conformer	shape	relative energy (kcal/mol)
1	C2-C3-O4-C5 -180°; C3-O4-C5-O6 0°; O4-C5-C7-C8 -180°; C10-C11-C12-O13 0°; C11-C12-O14-C15 -180°	0.00
2	C2-C3-O4-C5 180°; C3-O4-C5-O6 0°; O4-C5-C7-C8 0°; C10-C11-C12-O13 0°; C11-C12-O14-C15 180°	0.07
3	C2-C3-O4-C5 180°; C3-O4-C5-O6 0°; O4-C5-C7-C8 -180°; C10-C11-C12-O13 180°; C11-C12-O14-C15 180°	0.25
4	C2-C3-O4-C5 80°; C3-O4-C5-O6 3°; O4-C5-C7-C8 -179°; C10-C11-C12-O13 -179°; C11-C12-O14-C15 -180°	0.42
5	C2-C3-O4-C5 -180°; C3-O4-C5-O6 0°; O4-C5-C7-C8 0°; C10-C11-C12-O13 180°; C11-C12-O14-C15 180°	0.49

**COC(=O)[C@H]1CCC[C@@H](C(C)=O)C1**

conformer	shape	relative energy (kcal/mol)
1	C1-O2-C3-O4 1°; O2-C3-C5-C6 72°; C8-C9-C10-C11 -180°; C3 on C5 equatorial; C10 on C9 equatorial	0.00
2	C1-O2-C3-O4 -2°; O2-C3-C5-C6 158°; C8-C9-C10-C11 -58°; C3 on C5 equatorial; C10 on C9 equatorial	0.06
3	C1-O2-C3-O4 -1°; O2-C3-C5-C6 163°; C8-C9-C10-C11 -152°; C3 on C5 equatorial; C10 on C9 equatorial	0.16
4	C1-O2-C3-O4 1°; O2-C3-C5-C6 79°; C8-C9-C10-C11 -73°; C3 on C5 equatorial; C10 on C9 equatorial	0.55
5	C1-O2-C3-O4 -1°; O2-C3-C5-C6 157°; C8-C9-C10-C11 44°; C3 on C5 equatorial; C10 on C9 equatorial	0.79